Bond strengths of COCC(O)COP(=O)(OC)OC (calculated, isolated molecules, 298.15 K, some bonds left out, ±0.02 eV)

bond	radicals formed	bond dissociation enthalpy (eV)
C-O	[CH3] + COP(=O)(OC)OCC(O)C[O]	3.662
C-O	C[O] + [CH2]C(O)COP(=O)(OC)OC	3.755
C-C	[CH2]OC + COP(=O)(OC)OC[CH]O	3.440
C-C	COC[CH]O + [CH2]OP(=O)(OC)OC	3.846
C-O	[CH2]C(O)COC + COP([O])(=O)OC	4.076
O-P	COCC(O)C[O] + CO[P](=O)OC	4.954
O-P	COCC(O)CO[P](=O)OC + C[O]	4.890
C-O	COCC(O)COP([O])(=O)OC + [CH3]	3.955
C-H	[CH2]OCC(O)COP(=O)(OC)OC + [H]	4.177
C-H	CO[CH]C(O)COP(=O)(OC)OC + [H]	4.146
C-H	COC[C](O)COP(=O)(OC)OC + [H]	3.970
O-H	COCC([O])COP(=O)(OC)OC + [H]	4.813
C-H	COCC(O)[CH]OP(=O)(OC)OC + [H]	4.368
C-H	[CH2]OP(=O)(OC)OCC(O)COC + [H]	4.348